Conformers (computed, isolated molecules, atoms numbered as in the SMILES, hydrogens last, ±0.1 kcal/mol)

C=CC[C@H](O)[C@@H](O)CCC(=O)O:

| conformer | shape | relative energy (kcal/mol) |
| --- | --- | --- |
| 1 | C1-C2-C3-C4 106°; C2-C3-C4-O5 -59°; C3-C4-O5-H19 42°; C3-C4-C6-O7 70°; C4-C6-O7-H21 38°; hydrogen bond O7-H···O5 2.09 Å | 0.00 |
| 2 | C1-C2-C3-C4 -131°; C2-C3-C4-O5 -156°; C3-C4-O5-H19 -167°; C3-C4-C6-O7 174°; C4-C6-O7-H21 -157°; hydrogen bond O5-H···O7 2.12 Å; hydrogen bond O7-H···O11 2.06 Å | 0.68 |
| 3 | C1-C2-C3-C4 105°; C2-C3-C4-O5 -61°; C3-C4-O5-H19 49°; C3-C4-C6-O7 176°; C4-C6-O7-H21 -46°; hydrogen bond O7-H···O5 2.16 Å | 0.97 |
| 4 | C1-C2-C3-C4 -105°; C2-C3-C4-O5 -56°; C3-C4-O5-H19 61°; C3-C4-C6-O7 66°; C4-C6-O7-H21 48°; hydrogen bond O7-H···O5 2.21 Å | 1.09 |
| 5 | C1-C2-C3-C4 0°; C2-C3-C4-O5 -62°; C3-C4-O5-H19 -28°; C3-C4-C6-O7 172°; C4-C6-O7-H21 -42°; hydrogen bond O7-H···O5 2.10 Å | 1.85 |

C=CC[C@H](O)[C@H](O)CCCO:

| conformer | shape | relative energy (kcal/mol) |
| --- | --- | --- |
| 1 | C1-C2-C3-C4 -124°; C2-C3-C4-O5 -58°; C3-C4-O5-H18 -83°; C3-C4-C6-O7 66°; C4-C6-O7-H20 170°; hydrogen bond O5-H···O7 2.14 Å; hydrogen bond O7-H···O11 1.83 Å | 0.00 |
| 2 | C1-C2-C3-C4 106°; C2-C3-C4-O5 -66°; C3-C4-O5-H18 52°; C3-C4-C6-O7 -178°; C4-C6-O7-H20 -48°; hydrogen bond O7-H···O5 2.23 Å | 1.30 |
| 3 | C1-C2-C3-C4 -86°; C2-C3-C4-O5 71°; C3-C4-O5-H18 -93°; C3-C4-C6-O7 77°; C4-C6-O7-H20 -60°; hydrogen bond O5-H···O7 2.15 Å; hydrogen bond O11-H···O7 1.87 Å | 2.26 |
| 4 | C1-C2-C3-C4 106°; C2-C3-C4-O5 -62°; C3-C4-O5-H18 41°; C3-C4-C6-O7 -58°; C4-C6-O7-H20 -84° | 2.40 |
| 5 | C1-C2-C3-C4 -122°; C2-C3-C4-O5 -67°; C3-C4-O5-H18 -169°; C3-C4-C6-O7 178°; C4-C6-O7-H20 72°; hydrogen bond O5-H···O7 2.27 Å | 3.20 |

C=CC[C@H](O)[C@@H](O)CCCO:

| conformer | shape | relative energy (kcal/mol) |
| --- | --- | --- |
| 1 | C1-C2-C3-C4 106°; C2-C3-C4-O5 -61°; C3-C4-O5-H18 48°; C3-C4-C6-O7 175°; C4-C6-O7-H20 -45°; hydrogen bond O7-H···O5 2.13 Å | 0.00 |
| 2 | C1-C2-C3-C4 106°; C2-C3-C4-O5 -60°; C3-C4-O5-H18 47°; C3-C4-C6-O7 175°; C4-C6-O7-H20 -45°; hydrogen bond O7-H···O5 2.13 Å | 0.29 |
| 3 | C1-C2-C3-C4 106°; C2-C3-C4-O5 -60°; C3-C4-O5-H18 40°; C3-C4-C6-O7 59°; C4-C6-O7-H20 53° | 0.80 |
| 4 | C1-C2-C3-C4 -101°; C2-C3-C4-O5 63°; C3-C4-O5-H18 -45°; C3-C4-C6-O7 177°; C4-C6-O7-H20 -41°; hydrogen bond O7-H···O5 2.16 Å | 0.80 |
| 5 | C1-C2-C3-C4 126°; C2-C3-C4-O5 70°; C3-C4-O5-H18 -90°; C3-C4-C6-O7 83°; C4-C6-O7-H20 -160°; hydrogen bond O5-H···O7 2.02 Å; hydrogen bond O7-H···O11 1.97 Å | 1.02 |

C=CC[C@H](O)[C@H](O)CCO:

| conformer | shape | relative energy (kcal/mol) |
| --- | --- | --- |
| 1 | C1-C2-C3-C4 -101°; C2-C3-C4-O5 62°; C3-C4-O5-H17 -42°; C3-C4-C6-O7 -50°; C4-C6-O7-H19 -163°; hydrogen bond O7-H···O10 1.96 Å | 0.00 |
| 2 | C1-C2-C3-C4 -13°; C2-C3-C4-O5 -64°; C3-C4-O5-H17 43°; C3-C4-C6-O7 -59°; C4-C6-O7-H19 -165°; hydrogen bond O7-H···O10 1.96 Å | 1.09 |
| 3 | C1-C2-C3-C4 -123°; C2-C3-C4-O5 180°; C3-C4-O5-H17 69°; C3-C4-C6-O7 -178°; C4-C6-O7-H19 -47°; hydrogen bond O7-H···O5 2.19 Å; hydrogen bond O10-H···O7 2.00 Å | 1.11 |
| 4 | C1-C2-C3-C4 -12°; C2-C3-C4-O5 -65°; C3-C4-O5-H17 42°; C3-C4-C6-O7 -64°; C4-C6-O7-H19 -79°; hydrogen bond O7-H···O10 2.00 Å | 1.55 |
| 5 | C1-C2-C3-C4 133°; C2-C3-C4-O5 58°; C3-C4-O5-H17 -73°; C3-C4-C6-O7 -173°; C4-C6-O7-H19 -33°; hydrogen bond O5-H···O10 1.81 Å; hydrogen bond O7-H···O5 2.22 Å | 2.63 |

C=CC[C@H](O)[C@H](O)COC(F)(F)F:

| conformer | shape | relative energy (kcal/mol) |
| --- | --- | --- |
| 1 | C1-C2-C3-C4 105°; C2-C3-C4-O5 -62°; C3-C4-O5-H20 43°; C3-C4-C6-O7 -63°; C4-C6-O7-H22 -173° | 0.00 |
| 2 | C1-C2-C3-C4 -125°; C2-C3-C4-O5 -175°; C3-C4-O5-H20 -62°; C3-C4-C6-O7 174°; C4-C6-O7-H22 -33°; hydrogen bond O5-H···O9 2.11 Å; hydrogen bond O7-H···O5 2.12 Å | 0.85 |
| 3 | C1-C2-C3-C4 -122°; C2-C3-C4-O5 -65°; C3-C4-O5-H20 -62°; C3-C4-C6-O7 174°; C4-C6-O7-H22 -33°; hydrogen bond O5-H···O9 2.11 Å; hydrogen bond O7-H···O5 2.13 Å | 1.61 |
| 4 | C1-C2-C3-C4 -14°; C2-C3-C4-O5 -65°; C3-C4-O5-H20 45°; C3-C4-C6-O7 -61°; C4-C6-O7-H22 -76° | 1.66 |
| 5 | C1-C2-C3-C4 107°; C2-C3-C4-O5 -64°; C3-C4-O5-H20 48°; C3-C4-C6-O7 -180°; C4-C6-O7-H22 -42°; hydrogen bond O7-H···O5 2.16 Å | 1.71 |

C=CC[C@H](O)[C@@H](O)COC(F)(F)F:

| conformer | shape | relative energy (kcal/mol) |
| --- | --- | --- |
| 1 | C1-C2-C3-C4 105°; C2-C3-C4-O5 -59°; C3-C4-O5-H20 39°; C3-C4-C6-O7 62°; C4-C6-O7-H22 48°; hydrogen bond O7-H···O5 2.26 Å | 0.00 |
| 2 | C1-C2-C3-C4 -100°; C2-C3-C4-O5 53°; C3-C4-O5-H20 -51°; C3-C4-C6-O7 61°; C4-C6-O7-H22 169° | 0.41 |
| 3 | C1-C2-C3-C4 -108°; C2-C3-C4-O5 70°; C3-C4-O5-H20 -172°; C3-C4-C6-O7 180°; C4-C6-O7-H22 -177°; hydrogen bond O5-H···O7 2.22 Å | 1.33 |
| 4 | C1-C2-C3-C4 -11°; C2-C3-C4-O5 -67°; C3-C4-O5-H20 48°; C3-C4-C6-O7 -62°; C4-C6-O7-H22 -179° | 1.42 |
| 5 | C1-C2-C3-C4 15°; C2-C3-C4-O5 -154°; C3-C4-O5-H20 -170°; C3-C4-C6-O7 177°; C4-C6-O7-H22 -177°; hydrogen bond O5-H···O7 2.19 Å | 1.82 |